**Calculated heats of reaction (gas phase, 298.15 K, ±3 kJ/mol)**

| reaction | type | reaction enthalpy (kJ/mol) |
| --- | --- | --- |
| CN(C)c1ccsc1Cl + Cl ⇌ CN(C)c1ccsc1 + ClCl | reverse of the chlorination of the aromatic ring | 98 |